## Computed proton affinities (gas phase, 298.15 K, from a machine-learned potential, ±0.5 kcal/mol)

### Nc1ccc(Br)s1

| ion formed | atom | proton affinity (kcal/mol) |
| --- | --- | --- |
| [NH3+]c1ccc(Br)s1 | N | 203.1 |

### CCC(CC(C)C)=NC

| ion formed | atom | proton affinity (kcal/mol) |
| --- | --- | --- |
| CCC(CC(C)C)=[NH+]C | N | 235.4 |

### CN(C)CCCCC#N

| ion formed | atom | proton affinity (kcal/mol) |
| --- | --- | --- |
| C[NH+](C)CCCCC#N | N | 232.8 |
| CN(C)CCCCC#[NH+] | N | 196.2 |